Proton affinities of BrC1CCOCC1, computed (gas phase, 298.15 K, machine-learned potential, ±1.8 kJ/mol)

| ion formed | atom | proton affinity (kJ/mol) |
| --- | --- | --- |
| BrC1CC[OH+]CC1 | O | 810.7 |